## Proton affinities (computed, gas phase, 298.15 K, from a machine-learned potential, ±0.5 kcal/mol)

### N#Cc1nccc(N)n1

{"ion_formed": "N#Cc1nc(N)cc[nH+]1", "atom": "N", "proton_affinity_kcal_per_mol": 214.1}
{"ion_formed": "N#Cc1nccc(N)[nH+]1", "atom": "N", "proton_affinity_kcal_per_mol": 205.3}
{"ion_formed": "[NH+]#Cc1nccc(N)n1", "atom": "N", "proton_affinity_kcal_per_mol": 193.7}
{"ion_formed": "N#Cc1nccc([NH3+])n1", "atom": "N", "proton_affinity_kcal_per_mol": 187.0}

### NCc1ccnc(F)n1

{"ion_formed": "[NH3+]Cc1ccnc(F)n1", "atom": "N", "proton_affinity_kcal_per_mol": 216.6}
{"ion_formed": "NCc1ccnc(F)[nH+]1", "atom": "N", "proton_affinity_kcal_per_mol": 216.2}
{"ion_formed": "NCc1cc[nH+]c(F)n1", "atom": "N", "proton_affinity_kcal_per_mol": 211.4}

### NCc1ccnc(N)n1

{"ion_formed": "NCc1ccnc(N)[nH+]1", "atom": "N", "proton_affinity_kcal_per_mol": 230.4}
{"ion_formed": "NCc1cc[nH+]c(N)n1", "atom": "N", "proton_affinity_kcal_per_mol": 225.4}
{"ion_formed": "Nc1nccc(C[NH3+])n1", "atom": "N", "proton_affinity_kcal_per_mol": 225.2}
{"ion_formed": "NCc1ccnc([NH3+])n1", "atom": "N", "proton_affinity_kcal_per_mol": 208.3}

### NCc1nccc(O)n1

{"ion_formed": "NCc1nc(O)cc[nH+]1", "atom": "N", "proton_affinity_kcal_per_mol": 229.7}
{"ion_formed": "[NH3+]Cc1nccc(O)n1", "atom": "N", "proton_affinity_kcal_per_mol": 225.2}
{"ion_formed": "NCc1nccc(O)[nH+]1", "atom": "N", "proton_affinity_kcal_per_mol": 221.9}
{"ion_formed": "NCc1nccc([OH2+])n1", "atom": "O", "proton_affinity_kcal_per_mol": 168.2}

### Nc1ccnc(Br)n1

{"ion_formed": "Nc1cc[nH+]c(Br)n1", "atom": "N", "proton_affinity_kcal_per_mol": 223.1}
{"ion_formed": "Nc1ccnc(Br)[nH+]1", "atom": "N", "proton_affinity_kcal_per_mol": 214.0}
{"ion_formed": "[NH3+]c1ccnc(Br)n1", "atom": "N", "proton_affinity_kcal_per_mol": 193.3}

### Nc1ccnc(C=O)n1

{"ion_formed": "Nc1cc[nH+]c(C=O)n1", "atom": "N", "proton_affinity_kcal_per_mol": 226.2}
{"ion_formed": "Nc1ccnc(C=O)[nH+]1", "atom": "N", "proton_affinity_kcal_per_mol": 219.0}
{"ion_formed": "Nc1ccnc(C=[OH+])n1", "atom": "O", "proton_affinity_kcal_per_mol": 203.8}
{"ion_formed": "[NH3+]c1ccnc(C=O)n1", "atom": "N", "proton_affinity_kcal_per_mol": 193.3}